**Bond dissociation enthalpy by substituent, computed (gas phase, 298.15 K, machine-learned potential, ±0.02 eV)**

substituent,molecule,product,bond dissociation enthalpy (eV)
formyl,CC(C=O)OS(C)(=O)=O,[CH3] + CS(=O)(=O)O[CH]C=O,3.600
4-chlorophenyl,CC(OS(C)(=O)=O)c1ccc(Cl)cc1,[CH3] + CS(=O)(=O)O[CH]c1ccc(Cl)cc1,3.468
chloro,CC(Cl)OS(C)(=O)=O,[CH3] + CS(=O)(=O)O[CH]Cl,4.112
methoxy,COC(C)OS(C)(=O)=O,CO[CH]OS(C)(=O)=O + [CH3],4.041
vinyl,C=CC(C)OS(C)(=O)=O,C=C[CH]OS(C)(=O)=O + [CH3],3.335
ethynyl,C#CC(C)OS(C)(=O)=O,C#C[CH]OS(C)(=O)=O + [CH3],3.504
4-cyanophenyl,CC(OS(C)(=O)=O)c1ccc(C#N)cc1,[CH3] + CS(=O)(=O)O[CH]c1ccc(C#N)cc1,3.416
trifluoromethoxy,CC(OC(F)(F)F)OS(C)(=O)=O,[CH3] + CS(=O)(=O)O[CH]OC(F)(F)F,4.166
dimethylamino,CC(OS(C)(=O)=O)N(C)C,[CH3] + CN(C)[CH]OS(C)(=O)=O,3.832
benzyl,CC(Cc1ccccc1)OS(C)(=O)=O,[CH3] + CS(=O)(=O)O[CH]Cc1ccccc1,3.983
aminomethyl,CC(CN)OS(C)(=O)=O,[CH3] + CS(=O)(=O)O[CH]CN,4.009
2-hydroxyethyl,CC(CCO)OS(C)(=O)=O,[CH3] + CS(=O)(=O)O[CH]CCO,4.026
methylsulfonyl,CC(OS(C)(=O)=O)S(C)(=O)=O,[CH3] + CS(=O)(=O)[CH]OS(C)(=O)=O,4.021
2-furyl,CC(OS(C)(=O)=O)c1ccco1,[CH3] + CS(=O)(=O)O[CH]c1ccco1,3.525
trimethylsilyl,CC(OS(C)(=O)=O)[Si](C)(C)C,[CH3] + C[Si](C)(C)[CH]OS(C)(=O)=O,3.689
cyclobutyl,CC(OS(C)(=O)=O)C1CCC1,[CH3] + CS(=O)(=O)O[CH]C1CCC1,3.960
methyl,CC(C)OS(C)(=O)=O,[CH3] + C[CH]OS(C)(=O)=O,3.908
hydroxymethyl,CC(CO)OS(C)(=O)=O,[CH3] + CS(=O)(=O)O[CH]CO,4.053
4-methylphenyl,Cc1ccc(C(C)OS(C)(=O)=O)cc1,Cc1ccc([CH]OS(C)(=O)=O)cc1 + [CH3],3.483
silyl,CC([SiH3])OS(C)(=O)=O,[CH3] + CS(=O)(=O)O[CH][SiH3],3.708

substituent,molecule,product,bond dissociation enthalpy (eV)
hydroxy,NC(O)C(=O)NCCO,NC(O)C(=O)N[CH]CO + [H],4.067
H,NCC(=O)NCCO,NCC(=O)N[CH]CO + [H],4.051
tert-butyl,CC(C)(C)C(N)C(=O)NCCO,CC(C)(C)C(N)C(=O)N[CH]CO + [H],4.044
methoxymethyl,COCC(N)C(=O)NCCO,COCC(N)C(=O)N[CH]CO + [H],4.021
isopropyl,CC(C)C(N)C(=O)NCCO,CC(C)C(N)C(=O)N[CH]CO + [H],4.054
amino,NC(N)C(=O)NCCO,NC(N)C(=O)N[CH]CO + [H],4.080
methylsulfonyl,CS(=O)(=O)C(N)C(=O)NCCO,CS(=O)(=O)C(N)C(=O)N[CH]CO + [H],4.168
phenyl,NC(C(=O)NCCO)c1ccccc1,NC(C(=O)N[CH]CO)c1ccccc1 + [H],4.164
methyl,CC(N)C(=O)NCCO,CC(N)C(=O)N[CH]CO + [H],4.081
4-aminophenyl,Nc1ccc(C(N)C(=O)NCCO)cc1,Nc1ccc(C(N)C(=O)N[CH]CO)cc1 + [H],4.055
cyano,N#CC(N)C(=O)NCCO,N#CC(N)C(=O)N[CH]CO + [H],4.061
methoxy,COC(N)C(=O)NCCO,COC(N)C(=O)N[CH]CO + [H],4.110
acetoxy,CC(=O)OC(N)C(=O)NCCO,CC(=O)OC(N)C(=O)N[CH]CO + [H],4.132
bromo,NC(Br)C(=O)NCCO,NC(Br)C(=O)N[CH]CO + [H],4.053
ethynyl,C#CC(N)C(=O)NCCO,C#CC(N)C(=O)N[CH]CO + [H],4.046
hydroxymethyl,NC(CO)C(=O)NCCO,NC(CO)C(=O)N[CH]CO + [H],4.090
methylthio,CSC(N)C(=O)NCCO,CSC(N)C(=O)N[CH]CO + [H],4.115
isopropenyl,C=C(C)C(N)C(=O)NCCO,C=C(C)C(N)C(=O)N[CH]CO + [H],4.131
trifluoromethyl,NC(C(=O)NCCO)C(F)(F)F,NC(C(=O)N[CH]CO)C(F)(F)F + [H],4.084
cyclopropyl,NC(C(=O)NCCO)C1CC1,NC(C(=O)N[CH]CO)C1CC1 + [H],4.148

substituent,molecule,product,bond dissociation enthalpy (eV)
trifluoromethyl,CS(=O)(=O)C(NC(=O)c1ccccc1)C(F)(F)F,CS(=O)(=O)C(NC(=O)c1[c]cccc1)C(F)(F)F + [H],4.867
mercapto,CS(=O)(=O)C(S)NC(=O)c1ccccc1,CS(=O)(=O)C(S)NC(=O)c1[c]cccc1 + [H],4.840
acetyl,CC(=O)C(NC(=O)c1ccccc1)S(C)(=O)=O,CC(=O)C(NC(=O)c1[c]cccc1)S(C)(=O)=O + [H],4.837
H,CS(=O)(=O)CNC(=O)c1ccccc1,CS(=O)(=O)CNC(=O)c1[c]cccc1 + [H],4.813
dimethylamino,CN(C)C(NC(=O)c1ccccc1)S(C)(=O)=O,CN(C)C(NC(=O)c1[c]cccc1)S(C)(=O)=O + [H],4.812
cyclopropyl,CS(=O)(=O)C(NC(=O)c1ccccc1)C1CC1,CS(=O)(=O)C(NC(=O)c1[c]cccc1)C1CC1 + [H],4.915
tert-butyl,CC(C)(C)C(NC(=O)c1ccccc1)S(C)(=O)=O,CC(C)(C)C(NC(=O)c1[c]cccc1)S(C)(=O)=O + [H],4.819
carboxy,CS(=O)(=O)C(NC(=O)c1ccccc1)C(=O)O,CS(=O)(=O)C(NC(=O)c1[c]cccc1)C(=O)O + [H],4.913
methylthio,CSC(NC(=O)c1ccccc1)S(C)(=O)=O,CSC(NC(=O)c1[c]cccc1)S(C)(=O)=O + [H],4.817
isopropyl,CC(C)C(NC(=O)c1ccccc1)S(C)(=O)=O,CC(C)C(NC(=O)c1[c]cccc1)S(C)(=O)=O + [H],4.816
chloro,CS(=O)(=O)C(Cl)NC(=O)c1ccccc1,CS(=O)(=O)C(Cl)NC(=O)c1[c]cccc1 + [H],4.833
methyl,CC(NC(=O)c1ccccc1)S(C)(=O)=O,CC(NC(=O)c1[c]cccc1)S(C)(=O)=O + [H],4.811
vinyl,C=CC(NC(=O)c1ccccc1)S(C)(=O)=O,C=CC(NC(=O)c1[c]cccc1)S(C)(=O)=O + [H],4.814
carbamoyl,CS(=O)(=O)C(NC(=O)c1ccccc1)C(N)=O,CS(=O)(=O)C(NC(=O)c1[c]cccc1)C(N)=O + [H],4.844
ethynyl,C#CC(NC(=O)c1ccccc1)S(C)(=O)=O,C#CC(NC(=O)c1[c]cccc1)S(C)(=O)=O + [H],4.881
acetoxy,CC(=O)OC(NC(=O)c1ccccc1)S(C)(=O)=O,CC(=O)OC(NC(=O)c1[c]cccc1)S(C)(=O)=O + [H],4.829
acetamido,CC(=O)NC(NC(=O)c1ccccc1)S(C)(=O)=O,CC(=O)NC(NC(=O)c1[c]cccc1)S(C)(=O)=O + [H],4.855
ethyl,CCC(NC(=O)c1ccccc1)S(C)(=O)=O,CCC(NC(=O)c1[c]cccc1)S(C)(=O)=O + [H],4.873
methoxycarbonyl,COC(=O)C(NC(=O)c1ccccc1)S(C)(=O)=O,COC(=O)C(NC(=O)c1[c]cccc1)S(C)(=O)=O + [H],4.927
fluoro,CS(=O)(=O)C(F)NC(=O)c1ccccc1,CS(=O)(=O)C(F)NC(=O)c1[c]cccc1 + [H],4.832